Computed conformers (gas phase, atoms numbered as in the SMILES, hydrogens last, ±0.1 kcal/mol):

CS(=O)(=O)[C@@H]1C[C@@H](S)C[C@@H]2C[C@@H](O)[C@H](S[C@@H]3CCCN3)C[C@@H]21:

conformer: shape, ΔE (kcal/mol)
1: C1-S2-C5-C6 -75°; C6-C7-S8-H30 75°; C11-C12-O13-H37 -175°; C12-C14-S15-C16 68°; C14-S15-C16-C17 45°; S2 on C5 equatorial; S8 on C7 axial; C11 on C10 equatorial; C21 on C22 axial; C9 on C10 axial; O13 on C12 equatorial; S15 on C14 equatorial; C5 on C22 equatorial; hydrogen bond O13-H···N20 1.82 Å, 0.00
2: C1-S2-C5-C6 42°; C6-C7-S8-H30 179°; C11-C12-O13-H37 165°; C12-C14-S15-C16 143°; C14-S15-C16-C17 71°; S2 on C5 equatorial; S8 on C7 axial; C11 on C10 equatorial; C21 on C22 axial; C9 on C10 axial; O13 on C12 equatorial; S15 on C14 equatorial; C5 on C22 equatorial, 3.84
3: C1-S2-C5-C6 176°; C6-C7-S8-H30 178°; C11-C12-O13-H37 161°; C12-C14-S15-C16 -55°; C14-S15-C16-C17 -153°; S2 on C5 equatorial; S8 on C7 axial; C11 on C10 equatorial; C21 on C22 axial; C9 on C10 axial; O13 on C12 equatorial; S15 on C14 equatorial; C5 on C22 equatorial, 4.85

CS(=O)(=O)[C@@H]1C[C@@H](S)C[C@@H]2C[C@H](O)[C@@H](S[C@H]3CCCN3)C[C@@H]21:

1: C1-S2-C5-C6 -76°; C6-C7-S8-H30 -65°; C11-C12-O13-H37 176°; C12-C14-S15-C16 -80°; C14-S15-C16-C17 178°; S2 on C5 equatorial; S8 on C7 axial; C11 on C10 equatorial; C21 on C22 axial; C9 on C10 axial; O13 on C12 axial; S15 on C14 axial; C5 on C22 equatorial, 0.00
2: C1-S2-C5-C6 43°; C6-C7-S8-H30 179°; C11-C12-O13-H37 169°; C12-C14-S15-C16 -64°; C14-S15-C16-C17 -173°; S2 on C5 equatorial; S8 on C7 axial; C11 on C10 equatorial; C21 on C22 axial; C9 on C10 axial; O13 on C12 axial; S15 on C14 axial; C5 on C22 equatorial, 2.59
3: C1-S2-C5-C6 -65°; C6-C7-S8-H30 -67°; C11-C12-O13-H37 -175°; C12-C14-S15-C16 -77°; C14-S15-C16-C17 -45°; hydrogen bond O13-H···N20 1.80 Å, 2.63
4: C1-S2-C5-C6 -65°; C6-C7-S8-H30 -67°; C11-C12-O13-H37 -167°; C12-C14-S15-C16 -142°; C14-S15-C16-C17 166°; hydrogen bond N20-H···O3 2.15 Å, 3.37
5: C1-S2-C5-C6 -69°; C6-C7-S8-H30 68°; C11-C12-O13-H37 -179°; C12-C14-S15-C16 -82°; C14-S15-C16-C17 -56°; hydrogen bond O13-H···N20 1.85 Å, 3.97

NC(=O)O/N=C/c1cccc2ncnnc12:

1: H17-N1-C2-O3 -9°; N1-C2-O4-N5 -3°; C2-O4-N5-C6 179°; N5-C6-C7-C8 1°, 0.00
2: H17-N1-C2-O3 166°; N1-C2-O4-N5 -177°; C2-O4-N5-C6 -179°; N5-C6-C7-C8 1°, 0.63
3: H17-N1-C2-O3 176°; N1-C2-O4-N5 2°; C2-O4-N5-C6 180°; N5-C6-C7-C8 -178°, 1.98

COC(=O)c1ccc(NC(=O)NC2CCNCC2)c(N)c1F:

1: C1-O2-C3-O4 0°; O2-C3-C5-C6 -6°; C7-C8-N9-C10 102°; C8-N9-C10-O11 -147°; N9-C10-N12-C13 177°; N12 on C13 equatorial, 0.00
2: C1-O2-C3-O4 -1°; O2-C3-C5-C6 -3°; C7-C8-N9-C10 -130°; C8-N9-C10-O11 -8°; N9-C10-N12-C13 170°; N12 on C13 equatorial; hydrogen bond N20-H···O11 1.92 Å, 0.25
3: C1-O2-C3-O4 1°; O2-C3-C5-C6 8°; C7-C8-N9-C10 -5°; C8-N9-C10-O11 -10°; N9-C10-N12-C13 -171°; N12 on C13 equatorial, 0.91
4: C1-O2-C3-O4 0°; O2-C3-C5-C6 0°; C7-C8-N9-C10 -4°; C8-N9-C10-O11 -10°; N9-C10-N12-C13 169°, 6.88
5: C1-O2-C3-O4 0°; O2-C3-C5-C6 -173°; C7-C8-N9-C10 3°; C8-N9-C10-O11 -7°; N9-C10-N12-C13 171°, 7.86

CCc1cccc2ccc(C(C)(C)C)cc12:

1: C1-C2-C3-C4 -100°; C9-C10-C11-C12 -180°, 0.00
2: C1-C2-C3-C4 0°; C9-C10-C11-C12 -180°, 0.55
3: C1-C2-C3-C4 101°; C9-C10-C11-C12 121°, 0.83
4: C1-C2-C3-C4 0°; C9-C10-C11-C12 1°, 1.40

COC(=O)OCC(N)=O:

1: C1-O2-C3-O4 0°; O2-C3-O5-C6 -180°; C3-O5-C6-C7 -177°; O5-C6-C7-N8 2°; C6-C7-N8-H15 180°, 0.00
2: C1-O2-C3-O4 2°; O2-C3-O5-C6 -176°; C3-O5-C6-C7 96°; O5-C6-C7-N8 5°; C6-C7-N8-H15 9°, 0.56
3: C1-O2-C3-O4 1°; O2-C3-O5-C6 -175°; C3-O5-C6-C7 -87°; O5-C6-C7-N8 57°; C6-C7-N8-H15 175°; hydrogen bond N8-H···O4 2.06 Å, 0.91
4: C1-O2-C3-O4 0°; O2-C3-O5-C6 1°; C3-O5-C6-C7 -179°; O5-C6-C7-N8 1°; C6-C7-N8-H15 180°, 2.51
5: C1-O2-C3-O4 1°; O2-C3-O5-C6 7°; C3-O5-C6-C7 77°; O5-C6-C7-N8 15°; C6-C7-N8-H15 8°, 2.98